# Enthalpies of isomers of C14H20N4O3 (computed, gas phase, 298.15 K, machine-learned potential, ±0.3 kcal/mol)

isomer,enthalpy above the lowest of these (kcal/mol)
COC(=O)[C@]1(CN)CCCC[C@@H]1C(=O)Nc1ncccn1,0.8
COC(=O)[C@]1(CN)CCCC[C@H]1C(=O)Nc1ncccn1,0.0